Bond dissociation enthalpies of C[Si](C)(C)OC=CO (calculated, gas phase, 298.15 K, machine-learned potential, ±0.5 kcal/mol)

bond: radicals formed, bond dissociation enthalpy (kcal/mol)
C-H: C[Si](C)(C)OC=[C]O + [H], 113.2
C-O: C[Si](C)(C)[O] + [CH]=CO, 111.4
C-H: C[Si](C)(C)O[C]=CO + [H], 110.8
C-O: [CH]=CO[Si](C)(C)C + [OH], 110.0
C-H: [CH2][Si](C)(C)OC=CO + [H], 101.3
C-Si: [CH3] + C[Si](C)OC=CO, 94.5
O-Si: C[Si](C)C + [O]C=CO, 88.3
O-H: C[Si](C)(C)OC=C[O] + [H], 76.0